## Bond dissociation enthalpies, computed (gas phase, 298.15 K, machine-learned potential, ±2 kJ/mol)

### NC(=O)COC(=S)Cc1ccncc1

bond: radicals formed, bond dissociation enthalpy (kJ/mol)
- C-N: [NH2] + O=[C]COC(=S)Cc1ccncc1, 424.6
- C-C: N[C]=O + [CH2]OC(=S)Cc1ccncc1, 362.7
- C-O: [CH2]C(N)=O + [O]C(=S)Cc1ccncc1, 257.5
- C-O: NC(=O)C[O] + S=[C]Cc1ccncc1, 399.0
- C-C: NC(=O)CO[C]=S + [CH2]c1ccncc1, 331.5
- C-C: [CH2]C(=S)OCC(N)=O + [c]1ccncc1, 386.3
- N-H: [NH]C(=O)COC(=S)Cc1ccncc1 + [H], 480.3
- C-H: NC(=O)[CH]OC(=S)Cc1ccncc1 + [H], 394.4
- C-H: NC(=O)COC(=S)[CH]c1ccncc1 + [H], 351.8
- C-H: NC(=O)COC(=S)Cc1[c]cncc1 + [H], 475.6
- C-H: NC(=O)COC(=S)Cc1c[c]ncc1 + [H], 449.7

### CCN(C)C(=O)CC(C)=O

- C-C: [CH3] + [CH2]N(C)C(=O)CC(C)=O, 347.6
- C-N: [CH2]C + C[N]C(=O)CC(C)=O, 380.8
- C-N: CC[N]C(=O)CC(C)=O + [CH3], 377.0
- C-N: CC[N]C + CC(=O)C[C]=O, 385.8
- C-C: CCN(C)[C]=O + [CH2]C(C)=O, 334.6
- C-C: [CH2]C(=O)N(C)CC + C[C]=O, 338.1
- C-C: CCN(C)C(=O)C[C]=O + [CH3], 359.4
- C-H: [CH2]CN(C)C(=O)CC(C)=O + [H], 428.0
- C-H: C[CH]N(C)C(=O)CC(C)=O + [H], 390.7
- C-H: [CH2]N(CC)C(=O)CC(C)=O + [H], 386.1
- C-H: CCN(C)C(=O)[CH]C(C)=O + [H], 392.2
- C-H: [CH2]C(=O)CC(=O)N(C)CC + [H], 401.8

### FCN=CCBr

- C-F: [F] + [CH2]N=CCBr, 433.0
- C-N: [CH2]F + [N]=CCBr, 344.6
- C-C: [CH]=NCF + [CH2]Br, 383.8
- C-Br: [CH2]C=NCF + [Br], 245.2
- C-H: F[CH]N=CCBr + [H], 352.1
- C-H: FCN=[C]CBr + [H], 426.1
- C-H: FCN=C[CH]Br + [H], 370.7

### CN(C)C=COc1ccccc1

- C-N: [CH3] + C[N]C=COc1ccccc1, 265.7
- C-N: C[N]C + [CH]=COc1ccccc1, 398.1
- C-O: [CH]=CN(C)C + [O]c1ccccc1, 322.9
- C-O: CN(C)C=C[O] + [c]1ccccc1, 267.3
- C-H: [CH2]N(C)C=COc1ccccc1 + [H], 382.2
- C-H: CN(C)[C]=COc1ccccc1 + [H], 446.1
- C-H: CN(C)C=[C]Oc1ccccc1 + [H], 452.8
- C-H: CN(C)C=COc1[c]cccc1 + [H], 473.0
- C-H: CN(C)C=COc1c[c]ccc1 + [H], 469.8
- C-H: CN(C)C=COc1cc[c]cc1 + [H], 475.1